## Effects of one substituent (calculated, gas phase, 298.15 K, ±2 kJ/mol)

### Bond dissociation enthalpy

substituent: molecule, product, bond dissociation enthalpy (kJ/mol)
hydroxymethyl: OCc1cnccc1S, OCc1cn[c]cc1S + [H], 450.4
methylthio: CSc1cnccc1S, CSc1cn[c]cc1S + [H], 450.6
amino: Nc1cnccc1S, Nc1cn[c]cc1S + [H], 453.8
isopropyl: CC(C)c1cnccc1S, CC(C)c1cn[c]cc1S + [H], 450.6
methoxy: COc1cnccc1S, COc1cn[c]cc1S + [H], 452.6
phenyl: Sc1ccncc1-c1ccccc1, Sc1c[c]ncc1-c1ccccc1 + [H], 450.8
acetyl: CC(=O)c1cnccc1S, CC(=O)c1cn[c]cc1S + [H], 452.5
cyano: N#Cc1cnccc1S, N#Cc1cn[c]cc1S + [H], 453.2
dimethylamino: CN(C)c1cnccc1S, CN(C)c1cn[c]cc1S + [H], 451.0
chloro: Sc1ccncc1Cl, Sc1c[c]ncc1Cl + [H], 453.9
carbamoyl: NC(=O)c1cnccc1S, NC(=O)c1cn[c]cc1S + [H], 452.1
mercapto: Sc1ccncc1S, Sc1c[c]ncc1S + [H], 451.5
acetamido: CC(=O)Nc1cnccc1S, CC(=O)Nc1cn[c]cc1S + [H], 451.9
bromo: Sc1ccncc1Br, Sc1c[c]ncc1Br + [H], 453.7
carboxy: O=C(O)c1cnccc1S, O=C(O)c1cn[c]cc1S + [H], 452.3
vinyl: C=Cc1cnccc1S, C=Cc1cn[c]cc1S + [H], 450.3
fluoro: Fc1cnccc1S, Fc1cn[c]cc1S + [H], 454.2
benzyl: Sc1ccncc1Cc1ccccc1, Sc1c[c]ncc1Cc1ccccc1 + [H], 450.6
nitro: O=[N+]([O-])c1cnccc1S, O=[N+]([O-])c1cn[c]cc1S + [H], 455.4
aminomethyl: NCc1cnccc1S, NCc1cn[c]cc1S + [H], 450.1

### Hydrolysis of the C(=O)-O bond with O

substituent: molecule, product, reaction enthalpy (kJ/mol)
methyl: CCOC(=O)c1cccc(Br)c1, CCO + O=C(O)c1cccc(Br)c1, 21.6
hydroxymethyl: O=C(OCCO)c1cccc(Br)c1, O=C(O)c1cccc(Br)c1 + OCCO, 16.4
dimethylamino: CN(C)COC(=O)c1cccc(Br)c1, CN(C)CO + O=C(O)c1cccc(Br)c1, 21.1
tert-butyl: CC(C)(C)COC(=O)c1cccc(Br)c1, CC(C)(C)CO + O=C(O)c1cccc(Br)c1, 23.0
vinyl: C=CCOC(=O)c1cccc(Br)c1, C=CCO + O=C(O)c1cccc(Br)c1, 17.3
methylthio: CSCOC(=O)c1cccc(Br)c1, CSCO + O=C(O)c1cccc(Br)c1, 9.9
acetamido: CC(=O)NCOC(=O)c1cccc(Br)c1, CC(=O)NCO + O=C(O)c1cccc(Br)c1, 12.7
trifluoromethyl: O=C(OCC(F)(F)F)c1cccc(Br)c1, O=C(O)c1cccc(Br)c1 + OCC(F)(F)F, 7.6
mercapto: O=C(OCS)c1cccc(Br)c1, O=C(O)c1cccc(Br)c1 + OCS, 13.9
aminomethyl: NCCOC(=O)c1cccc(Br)c1, NCCO + O=C(O)c1cccc(Br)c1, 12.8
methoxy: COCOC(=O)c1cccc(Br)c1, COCO + O=C(O)c1cccc(Br)c1, 5.4
H: COC(=O)c1cccc(Br)c1, CO + O=C(O)c1cccc(Br)c1, 21.6
bromo: O=C(OCBr)c1cccc(Br)c1, O=C(O)c1cccc(Br)c1 + OCBr, 2.7
carboxy: O=C(O)COC(=O)c1cccc(Br)c1, O=C(O)CO + O=C(O)c1cccc(Br)c1, 5.1
isopropyl: CC(C)COC(=O)c1cccc(Br)c1, CC(C)CO + O=C(O)c1cccc(Br)c1, 22.2
formyl: O=CCOC(=O)c1cccc(Br)c1, O=C(O)c1cccc(Br)c1 + O=CCO, 2.9
acetyl: CC(=O)COC(=O)c1cccc(Br)c1, CC(=O)CO + O=C(O)c1cccc(Br)c1, 3.4
chloro: O=C(OCCl)c1cccc(Br)c1, O=C(O)c1cccc(Br)c1 + OCCl, 2.6
nitro: O=C(OC[N+](=O)[O-])c1cccc(Br)c1, O=C(O)c1cccc(Br)c1 + O=[N+]([O-])CO, -1.2
methylsulfonyl: CS(=O)(=O)COC(=O)c1cccc(Br)c1, CS(=O)(=O)CO + O=C(O)c1cccc(Br)c1, -1.5